Isomers of C12H15N5O3S, computed (isolated molecules, 298.15 K, from a machine-learned potential, ±0.013 eV):

isomer: ΔH relative to the lowest isomer listed (eV)
CC(=O)Nc1nccc(/N=N/[C@@H]2C[C@@H](C(=O)O)CCS2)n1: 0.000
CC(=O)Nc1nccc(/N=N/[C@@H]2C[C@H](C(=O)O)CCS2)n1: 0.031